**Vibrations, computed (isolated molecules, harmonic)**

**C#CCC[C@H](C)OC, C7H12O**

Vibrational wavenumbers, cm⁻¹: 40, 67, 104, 174, 202, 218, 269, 300, 335, 373, 466, 493, 575, 639, 649, 780, 838, 890, 943, 974, 1045, 1105, 1124, 1136, 1180, 1187, 1204, 1250, 1283, 1344, 1362, 1392, 1413, 1420, 1476, 1480, 1484, 1494, 1504, 1510, 1520, 2171, 2993, 3003, 3041, 3046, 3058, 3062, 3094, 3107, 3121, 3127, 3137, 3463
Zero-point energy: 4.753 eV
Entropy at 298.15 K (vibrations below 60 cm^-1 counted as 60): 405.1 J/(mol K)
Rotational constants (GHz): 2.886, 1.247, 1.101

**NS(=O)(=O)[C@H]1C[C@H](/N=C\[C@]23CCC[C@H](C(=O)O)C[C@@H]2C3)C[C@@H]1F, C15H23FN2O4S**

Vibrational wavenumbers, cm⁻¹: 20, 22, 28, 31, 44, 59, 71, 104, 134, 148, 165, 172, 186, 203, 228, 253, 286, 292, 299, 314, 334, 345, 374, 393, 398, 420, 435, 453, 473, 496, 504, 517, 538, 568, 601, 606, 627, 649, 654, 668, 735, 754, 756, 798, 837, 852, 871, 893, 899, 915, 921, 926, 930, 944, 948, 971, 990, 995, 1029, 1036, 1061, 1070, 1075, 1079, 1086, 1096, 1103, 1115, 1120, 1129, 1138, 1155, 1167, 1186, 1217, 1233, 1235, 1247, 1254, 1273, 1279, 1282, 1291, 1305, 1312, 1318, 1341, 1355, 1358, 1368, 1370, 1371, 1376, 1388, 1409, 1410, 1417, 1422, 1456, 1482, 1490, 1497, 1504, 1506, 1509, 1522, 1593, 1683, 1812, 3031, 3038, 3050, 3052, 3053, 3058, 3062, 3068, 3076, 3092, 3098, 3101, 3104, 3112, 3114, 3121, 3123, 3125, 3129, 3217, 3542, 3656, 3767
Zero-point energy: 10.437 eV
Entropy at 298.15 K (vibrations below 60 cm^-1 counted as 60): 651.6 J/(mol K)
Rotational constants (GHz): 0.565, 0.104, 0.098